Conformers, computed (isolated molecules, atoms numbered as in the SMILES, hydrogens last, from a machine-learned potential, ±0.4 kJ/mol):

NN[C@H](N)N(C(=O)/C=C/c1csnn1)c1ccncc1S

conformer: shape | ΔE (kJ/mol)
1: H22-N1-N2-C3 -84°; N1-N2-C3-N4 -57°; N2-C3-N4-H26 163°; N2-C3-N5-C6 66°; C3-N5-C6-O7 3°; hydrogen bond N2-H···O7 2.26 Å; hydrogen bond N4-H···O7 2.23 Å | 0.0
2: H22-N1-N2-C3 25°; N1-N2-C3-N4 -169°; N2-C3-N4-H26 -61°; N2-C3-N5-C6 -98°; C3-N5-C6-O7 -1° | 3.9
3: H22-N1-N2-C3 -36°; N1-N2-C3-N4 -178°; N2-C3-N4-H26 55°; N2-C3-N5-C6 65°; C3-N5-C6-O7 -4°; hydrogen bond N4-H···O7 2.20 Å | 5.2
4: H22-N1-N2-C3 95°; N1-N2-C3-N4 67°; N2-C3-N4-H26 -52°; N2-C3-N5-C6 -69°; C3-N5-C6-O7 6°; hydrogen bond N2-H···O7 2.24 Å | 5.4
5: H22-N1-N2-C3 -85°; N1-N2-C3-N4 -78°; N2-C3-N4-H26 53°; N2-C3-N5-C6 -167°; C3-N5-C6-O7 0°; hydrogen bond N4-H···O7 2.24 Å | 18.8

C=C(C)/C=C/C(C)(C)C

1: C1-C2-C4-C5 180°; C4-C5-C6-C7 -121° | 0.0
2: C1-C2-C4-C5 -40°; C4-C5-C6-C7 -123° | 12.4

C=C(C)/C=C\C(C)(C)C

1: C1-C2-C4-C5 75°; C4-C5-C6-C7 38° | 0.0
2: C1-C2-C4-C5 -80°; C4-C5-C6-C7 -1° | 2.0

O=Cc1cccc([N+](=O)[O-])c1CO

1: O1-C2-C3-C4 -9°; C6-C7-N8-O9 -141°; C7-C11-C12-O13 -94°; C11-C12-O13-H20 70°; hydrogen bond O13-H···O9 2.21 Å | 0.0
2: O1-C2-C3-C4 172°; C6-C7-N8-O9 -47°; C7-C11-C12-O13 -112°; C11-C12-O13-H20 -81°; hydrogen bond O13-H···O1 1.94 Å | 2.4
3: O1-C2-C3-C4 -162°; C6-C7-N8-O9 140°; C7-C11-C12-O13 -40°; C11-C12-O13-H20 94°; hydrogen bond O13-H···O9 2.10 Å | 9.5

COOCCC(=O)O

1: C1-O2-O3-C4 -137°; O2-O3-C4-C5 69°; O3-C4-C5-C6 55°; C4-C5-C6-O7 -117°; C5-C6-O8-H16 -178° | 0.0
2: C1-O2-O3-C4 138°; O2-O3-C4-C5 -71°; O3-C4-C5-C6 72°; C4-C5-C6-O7 -120°; C5-C6-O8-H16 -179° | 0.4
3: C1-O2-O3-C4 -138°; O2-O3-C4-C5 70°; O3-C4-C5-C6 65°; C4-C5-C6-O7 38°; C5-C6-O8-H16 -178° | 1.5
4: C1-O2-O3-C4 -106°; O2-O3-C4-C5 169°; O3-C4-C5-C6 -72°; C4-C5-C6-O7 -24°; C5-C6-O8-H16 178° | 1.7
5: C1-O2-O3-C4 120°; O2-O3-C4-C5 67°; O3-C4-C5-C6 176°; C4-C5-C6-O7 -2°; C5-C6-O8-H16 180° | 2.0

CC(=O)NCCCc1ccncc1

1: C1-C2-N4-C5 -177°; C2-N4-C5-C6 -108°; N4-C5-C6-C7 72°; C5-C6-C7-C8 76°; C6-C7-C8-C9 81° | 0.0
2: C1-C2-N4-C5 173°; C2-N4-C5-C6 -73°; N4-C5-C6-C7 -71°; C5-C6-C7-C8 63°; C6-C7-C8-C9 -115° | 1.2
3: C1-C2-N4-C5 178°; C2-N4-C5-C6 77°; N4-C5-C6-C7 58°; C5-C6-C7-C8 56°; C6-C7-C8-C9 -112° | 2.8
4: C1-C2-N4-C5 -177°; C2-N4-C5-C6 78°; N4-C5-C6-C7 -176°; C5-C6-C7-C8 -63°; C6-C7-C8-C9 -71° | 3.7
5: C1-C2-N4-C5 177°; C2-N4-C5-C6 -80°; N4-C5-C6-C7 176°; C5-C6-C7-C8 179°; C6-C7-C8-C9 -96° | 4.7